A distorted molecule, computed positions (Å) and forces (kcal/mol/Å, ±0.2). Atoms in the order of the SMILES, hydrogens last

# O=[N+]([O-])c1ccc(CCS)cc1

Energy above the relaxed shape: 175.3 kcal/mol

O1: at (-4.060, 0.043, -1.595); force (117.5, 52.3, 22.3)
N2: at (-2.811, 0.651, -1.859); force (-282.0, -45.8, -227.9)
O3: at (-2.848, 1.034, -3.215); force (39.7, -9.0, 120.5)
C4: at (-1.744, 0.622, -1.171); force (105.7, -66.4, 92.9)
C5: at (-0.547, 1.064, -1.716); force (19.3, -121.9, 318.8)
C6: at (0.415, 0.985, -0.602); force (50.3, 7.2, -41.4)
C7: at (0.430, 0.269, 0.744); force (-22.9, 66.4, -125.6)
C8: at (1.622, 0.180, 1.491); force (11.6, -130.6, -99.4)
C9: at (2.374, -1.284, 1.423); force (-143.9, -3.7, 19.9)
S10: at (3.090, -1.710, -0.129); force (-45.0, 9.7, -28.9)
C11: at (-0.790, -0.214, 1.073); force (-30.0, -0.2, -87.9)
C12: at (-1.720, -0.201, 0.020); force (-125.0, -3.6, 22.9)
H13: at (-0.537, 1.554, -2.476); force (21.7, 130.2, -203.8)
H14: at (1.358, 1.520, -0.903); force (-14.3, -19.4, 18.4)
H15: at (2.387, 0.709, 1.224); force (89.2, 91.4, -49.9)
H16: at (1.406, 0.416, 2.375); force (-31.8, 27.1, 175.7)
H17: at (1.399, -2.010, 1.809); force (74.3, 30.6, -23.6)
H18: at (3.056, -1.110, 2.179); force (40.3, -14.5, 32.1)
H19: at (1.855, -1.463, -0.864); force (45.6, -9.8, 22.9)
H20: at (-1.134, -0.751, 1.863); force (-2.5, -31.9, 60.0)
H21: at (-2.862, -0.763, 0.243); force (82.2, 42.0, -17.8)